**Effects of one substituent (computed, gas phase, 298.15 K, ±0.5 kcal/mol)**

Bond dissociation enthalpy

substituent	molecule	product	bond dissociation enthalpy (kcal/mol)
vinyl	C=CCCCCN(C)C	[CH2]C=C + [CH2]CCN(C)C	74.7
phenyl	CN(C)CCCCc1ccccc1	[CH2]CCN(C)C + [CH2]c1ccccc1	77.7
ethynyl	C#CCCCCN(C)C	C#C[CH2] + [CH2]CCN(C)C	78.8
dimethylamino	CN(C)CCCCN(C)C	[CH2]N(C)C + [CH2]CCN(C)C	80.9
amino	CN(C)CCCCN	[CH2]CCN(C)C + [CH2]N	82.0
methylthio	CSCCCCN(C)C	[CH2]SC + [CH2]CCN(C)C	82.0
mercapto	CN(C)CCCCS	[CH2]CCN(C)C + [CH2]S	83.2
formyl	CN(C)CCCCC=O	[CH2]CCN(C)C + [CH2]C=O	83.7
cyano	CN(C)CCCCC#N	[CH2]CCN(C)C + [CH2]C#N	84.5
acetyl	CC(=O)CCCCN(C)C	[CH2]C(C)=O + [CH2]CCN(C)C	84.8
acetamido	CC(=O)NCCCCN(C)C	[CH2]NC(C)=O + [CH2]CCN(C)C	85.7
cyclopropyl	CN(C)CCCCC1CC1	[CH2]CCN(C)C + [CH2]C1CC1	86.2
methoxycarbonyl	COC(=O)CCCCN(C)C	[CH2]C(=O)OC + [CH2]CCN(C)C	86.7
carboxy	CN(C)CCCCC(=O)O	[CH2]CCN(C)C + [CH2]C(=O)O	86.7
methoxy	COCCCCN(C)C	[CH2]OC + [CH2]CCN(C)C	86.9
azidocarbonyl	CN(C)CCCCC(=O)N=[N+]=[N-]	[CH2]CCN(C)C + [CH2]C(=O)N=[N+]=[N-]	87.2
carbamoyl	CN(C)CCCCC(N)=O	[CH2]CCN(C)C + [CH2]C(N)=O	88.0
methyl	CCCCCN(C)C	[CH2]C + [CH2]CCN(C)C	88.3
isopropyl	CC(C)CCCCN(C)C	[CH2]C(C)C + [CH2]CCN(C)C	88.3
ethyl	CCCCCCN(C)C	[CH2]CC + [CH2]CCN(C)C	88.6
tert-butyl	CN(C)CCCCC(C)(C)C	[CH2]CCN(C)C + [CH2]C(C)(C)C	88.7
aminomethyl	CN(C)CCCCCN	[CH2]CCN(C)C + [CH2]CN	88.7
H	CCCCN(C)C	[CH3] + [CH2]CCN(C)C	89.2
chloro	CN(C)CCCCCl	[CH2]CCN(C)C + [CH2]Cl	89.5
benzyl	CN(C)CCCCCc1ccccc1	[CH2]CCN(C)C + [CH2]Cc1ccccc1	89.5
acetoxy	CC(=O)OCCCCN(C)C	[CH2]OC(C)=O + [CH2]CCN(C)C	89.7
hydroxy	CN(C)CCCCO	[CH2]CCN(C)C + [CH2]O	89.8
hydroxymethyl	CN(C)CCCCCO	[CH2]CCN(C)C + [CH2]CO	90.1
bromo	CN(C)CCCCBr	[CH2]CCN(C)C + [CH2]Br	90.8
nitro	CN(C)CCCC[N+](=O)[O-]	[CH2]CCN(C)C + [CH2][N+](=O)[O-]	92.1
fluoro	CN(C)CCCCF	[CH2]CCN(C)C + [CH2]F	92.3
trifluoromethyl	CN(C)CCCCC(F)(F)F	[CH2]CCN(C)C + [CH2]C(F)(F)F	93.3
methylsulfonyl	CN(C)CCCCS(C)(=O)=O	[CH2]CCN(C)C + [CH2]S(C)(=O)=O	93.6

substituent	molecule	product	bond dissociation enthalpy (kcal/mol)
dihydroxyboryl	O=P(O)(O)Oc1cccc(B(O)O)c1	[O]P(=O)(O)Oc1cccc(B(O)O)c1 + [H]	113.9
phenoxy	O=P(O)(O)Oc1cccc(Oc2ccccc2)c1	[O]P(=O)(O)Oc1cccc(Oc2ccccc2)c1 + [H]	114.9
ethyl	CCc1cccc(OP(=O)(O)O)c1	CCc1cccc(OP([O])(=O)O)c1 + [H]	115.0
trimethylsilyl	C[Si](C)(C)c1cccc(OP(=O)(O)O)c1	C[Si](C)(C)c1cccc(OP([O])(=O)O)c1 + [H]	115.0
cyclobutyl	O=P(O)(O)Oc1cccc(C2CCC2)c1	[O]P(=O)(O)Oc1cccc(C2CCC2)c1 + [H]	115.0
dimethylamino	CN(C)c1cccc(OP(=O)(O)O)c1	CN(C)c1cccc(OP([O])(=O)O)c1 + [H]	115.1
isopropyl	CC(C)c1cccc(OP(=O)(O)O)c1	CC(C)c1cccc(OP([O])(=O)O)c1 + [H]	115.2
4-aminophenyl	Nc1ccc(-c2cccc(OP(=O)(O)O)c2)cc1	Nc1ccc(-c2cccc(OP([O])(=O)O)c2)cc1 + [H]	115.3
methyl	Cc1cccc(OP(=O)(O)O)c1	Cc1cccc(OP([O])(=O)O)c1 + [H]	115.3
4-methylphenyl	Cc1ccc(-c2cccc(OP(=O)(O)O)c2)cc1	Cc1ccc(-c2cccc(OP([O])(=O)O)c2)cc1 + [H]	115.3
H	O=P(O)(O)Oc1ccccc1	[O]P(=O)(O)Oc1ccccc1 + [H]	115.3
phenyl	O=P(O)(O)Oc1cccc(-c2ccccc2)c1	[O]P(=O)(O)Oc1cccc(-c2ccccc2)c1 + [H]	115.3
2-hydroxyethyl	O=P(O)(O)Oc1cccc(CCO)c1	[O]P(=O)(O)Oc1cccc(CCO)c1 + [H]	115.4
methoxymethyl	COCc1cccc(OP(=O)(O)O)c1	COCc1cccc(OP([O])(=O)O)c1 + [H]	115.4
isopropenyl	C=C(C)c1cccc(OP(=O)(O)O)c1	C=C(C)c1cccc(OP([O])(=O)O)c1 + [H]	115.4
propynyl	CC#Cc1cccc(OP(=O)(O)O)c1	CC#Cc1cccc(OP([O])(=O)O)c1 + [H]	115.4
methoxycarbonyl	COC(=O)c1cccc(OP(=O)(O)O)c1	COC(=O)c1cccc(OP([O])(=O)O)c1 + [H]	115.5
4-chlorophenyl	O=P(O)(O)Oc1cccc(-c2ccc(Cl)cc2)c1	[O]P(=O)(O)Oc1cccc(-c2ccc(Cl)cc2)c1 + [H]	115.5
2-thienyl	O=P(O)(O)Oc1cccc(-c2cccs2)c1	[O]P(=O)(O)Oc1cccc(-c2cccs2)c1 + [H]	115.5
mercapto	O=P(O)(O)Oc1cccc(S)c1	[O]P(=O)(O)Oc1cccc(S)c1 + [H]	115.5
difluoromethyl	O=P(O)(O)Oc1cccc(C(F)F)c1	[O]P(=O)(O)Oc1cccc(C(F)F)c1 + [H]	115.5
fluoro	O=P(O)(O)Oc1cccc(F)c1	[O]P(=O)(O)Oc1cccc(F)c1 + [H]	115.5
amino	Nc1cccc(OP(=O)(O)O)c1	Nc1cccc(OP([O])(=O)O)c1 + [H]	115.5
chloromethyl	O=P(O)(O)Oc1cccc(CCl)c1	[O]P(=O)(O)Oc1cccc(CCl)c1 + [H]	115.5
methylsulfonyl	CS(=O)(=O)c1cccc(OP(=O)(O)O)c1	CS(=O)(=O)c1cccc(OP([O])(=O)O)c1 + [H]	115.7
formyl	O=Cc1cccc(OP(=O)(O)O)c1	[O]P(=O)(O)Oc1cccc(C=O)c1 + [H]	115.7
cyano	N#Cc1cccc(OP(=O)(O)O)c1	N#Cc1cccc(OP([O])(=O)O)c1 + [H]	115.8
propargyl	C#CCc1cccc(OP(=O)(O)O)c1	C#CCc1cccc(OP([O])(=O)O)c1 + [H]	115.8
trifluoromethoxy	O=P(O)(O)Oc1cccc(OC(F)(F)F)c1	[O]P(=O)(O)Oc1cccc(OC(F)(F)F)c1 + [H]	115.9
trifluoromethyl	O=P(O)(O)Oc1cccc(C(F)(F)F)c1	[O]P(=O)(O)Oc1cccc(C(F)(F)F)c1 + [H]	116.0
methylsulfinyl	CS(=O)c1cccc(OP(=O)(O)O)c1	CS(=O)c1cccc(OP([O])(=O)O)c1 + [H]	116.0
acetamido	CC(=O)Nc1cccc(OP(=O)(O)O)c1	CC(=O)Nc1cccc(OP([O])(=O)O)c1 + [H]	116.1
methylthio	CSc1cccc(OP(=O)(O)O)c1	CSc1cccc(OP([O])(=O)O)c1 + [H]	116.1
cyclopropyl	O=P(O)(O)Oc1cccc(C2CC2)c1	[O]P(=O)(O)Oc1cccc(C2CC2)c1 + [H]	116.2
vinyl	C=Cc1cccc(OP(=O)(O)O)c1	C=Cc1cccc(OP([O])(=O)O)c1 + [H]	116.4
ethynyl	C#Cc1cccc(OP(=O)(O)O)c1	C#Cc1cccc(OP([O])(=O)O)c1 + [H]	116.5
oxiranyl	O=P(O)(O)Oc1cccc(C2CO2)c1	[O]P(=O)(O)Oc1cccc(C2CO2)c1 + [H]	116.5
hydroxy	O=P(O)(O)Oc1cccc(O)c1	[O]P(=O)(O)Oc1cccc(O)c1 + [H]	116.6
2-oxopropyl	CC(=O)Cc1cccc(OP(=O)(O)O)c1	CC(=O)Cc1cccc(OP([O])(=O)O)c1 + [H]	116.7
acetoxy	CC(=O)Oc1cccc(OP(=O)(O)O)c1	CC(=O)Oc1cccc(OP([O])(=O)O)c1 + [H]	117.2

Proton affinity

substituent	molecule	product	proton affinity (kcal/mol)
cyano	CCOCC#N	CC[OH+]CC#N	178.7
nitro	CCOC[N+](=O)[O-]	CC[OH+]C[N+](=O)[O-]	180.3
bromo	CCOCBr	CC[OH+]CBr	182.5
chloro	CCOCCl	CC[OH+]CCl	183.0
fluoro	CCOCF	CC[OH+]CF	183.0
trifluoromethyl	CCOCC(F)(F)F	CC[OH+]CC(F)(F)F	183.1
trifluoromethoxy	CCOCOC(F)(F)F	CC[OH+]COC(F)(F)F	184.9
methylsulfonyl	CCOCS(C)(=O)=O	CC[OH+]CS(C)(=O)=O	189.7
mercapto	CCOCS	CC[OH+]CS	190.9
hydroxy	CCOCO	CC[OH+]CO	192.3
ethynyl	C#CCOCC	C#CC[OH+]CC	193.0
H	CCOC	CC[OH+]C	193.1
methoxy	CCOCOC	CC[OH+]COC	194.9
4-(trifluoromethyl)phenyl	CCOCc1ccc(C(F)(F)F)cc1	CC[OH+]Cc1ccc(C(F)(F)F)cc1	195.4
methylthio	CCOCSC	CC[OH+]CSC	195.6
formyl	CCOCC=O	CC[OH+]CC=O	196.0
carboxy	CCOCC(=O)O	CC[OH+]CC(=O)O	196.7
methyl	CCOCC	CC[OH+]CC	197.1
vinyl	C=CCOCC	C=CC[OH+]CC	198.1
ethyl	CCCOCC	CCC[OH+]CC	198.7
acetoxy	CCOCOC(C)=O	CC[OH+]COC(C)=O	198.9
isopropyl	CCOCC(C)C	CC[OH+]CC(C)C	199.6
propargyl	C#CCCOCC	C#CCC[OH+]CC	199.9
tert-butyl	CCOCC(C)(C)C	CC[OH+]CC(C)(C)C	200.1
methoxycarbonyl	CCOCC(=O)OC	CC[OH+]CC(=O)OC	201.2
phenyl	CCOCc1ccccc1	CC[OH+]Cc1ccccc1	201.3
cyclopropyl	CCOCC1CC1	CC[OH+]CC1CC1	201.5
hydroxymethyl	CCOCCO	CC[OH+]CCO	201.8
acetyl	CCOCC(C)=O	CC[OH+]CC(C)=O	202.1
benzyl	CCOCCc1ccccc1	CC[OH+]CCc1ccccc1	205.2